**Geometry of OB(O)c1cccc(/C=N/[C@@H]2CCN[C@@H]3CCCC[C@@H]23)c1, C16H23BN2O2 (calculated, gas phase, Å, at the energy minimum)**

Rotational constants (GHz): 0.687, 0.110, 0.106

44
OB(O)c1cccc(/C=N/[C@@H]2CCN[C@@H]3CCCC[C@@H]23)c1
H -5.5023 0.3132 0.8144
C -3.9376 0.8985 2.1898
H 1.3528 1.0252 -0.6910
H -2.4636 1.8809 4.0663
H -2.0126 -0.6085 -0.6722
C -2.4549 1.2876 2.1216
B 4.5805 -0.8036 -4.1683
C 2.0303 -2.3489 -0.9634
C 3.6575 -1.3364 -3.0234
C 3.5901 -2.7092 -2.7648
H 1.4004 -2.7168 -0.1659
C 2.8823 -0.4867 -2.2270
H -4.2438 -0.8879 1.0089
C -4.4254 0.1859 0.9237
C 2.0722 -0.9731 -1.2038
H -0.3633 2.7125 3.0749
H 4.3657 1.1100 -3.8033
H -4.1091 0.3113 -1.2163
H 5.7518 -1.2823 -5.6295
H 1.3757 0.9943 2.7266
H 0.2389 -0.2782 3.1868
O 5.2032 -1.7106 -4.9695
N -1.9006 1.2871 3.4706
H -3.8114 1.7991 -0.3436
N 0.5513 -0.4015 0.5722
H -2.3645 2.2877 1.6615
C 2.7858 -3.2102 -1.7439
H -1.8130 -0.6853 1.6566
H -0.1807 1.7443 4.5438
H -4.0696 0.2527 3.0592
C -0.1788 0.6270 1.2882
H -0.0258 1.6117 0.8139
C 1.2797 -0.0315 -0.4010
H 4.1760 -3.3855 -3.3720
O 4.8076 0.5219 -4.4145
C -2.1947 0.3610 -0.2070
C -0.5081 1.7086 3.5053
C -1.6752 0.3170 1.2397
H -4.5332 1.7981 2.3617
H 2.7498 -4.2745 -1.5587
H 2.8892 0.5863 -2.3963
C -3.6848 0.7145 -0.2968
C 0.3229 0.7060 2.7243
H -1.6108 1.0886 -0.7779